# Computed proton affinities (gas phase, 298.15 K, machine-learned potential, ±2 kJ/mol)

## CP(C)CC(=O)CC(O)C(N)=O

ion formed: atom | proton affinity (kJ/mol)
C[PH+](C)CC(=O)CC(O)C(N)=O: P | 972
CP(C)CC(=O)CC(O)C(N)=[OH+]: O | 931

## CS(=O)(=O)C(O)CC(=O)C[N+](=O)[O-]

CS(=O)(=[OH+])C(O)CC(=O)C[N+](=O)[O-]: O | 814
CS(=O)(=O)C(O)CC(=[OH+])C[N+](=O)[O-]: O | 809